Proton affinities (calculated, isolated molecules, 298.15 K, ±0.5 kcal/mol)

COC=CCCO:

| ion formed | atom | proton affinity (kcal/mol) |
| --- | --- | --- |
| COC=CCC[OH2+] | O | 206.4 |
| C[OH+]C=CCCO | O | 188.3 |

OCC(CO)Cc1ccccc1:

| ion formed | atom | proton affinity (kcal/mol) |
| --- | --- | --- |
| OCC(C[OH2+])Cc1ccccc1 | O | 207.0 |

CSC1CCCC(C(N)=O)N1:

| ion formed | atom | proton affinity (kcal/mol) |
| --- | --- | --- |
| CSC1CCCC(C(N)=O)[NH2+]1 | N | 227.5 |
| CSC1CCCC(C(N)=[OH+])N1 | O | 217.1 |
| C[SH+]C1CCCC(C(N)=O)N1 | S | 207.1 |

C(=CC1CCc2ccccc21)C1CCNN1:

| ion formed | atom | proton affinity (kcal/mol) |
| --- | --- | --- |
| C(=CC1CCc2ccccc21)C1CCN[NH2+]1 | N | 231.2 |
| C(=CC1CCc2ccccc21)C1CC[NH2+]N1 | N | 227.2 |

CC#CC(N)(O)CC1CCC1:

| ion formed | atom | proton affinity (kcal/mol) |
| --- | --- | --- |
| CC#CC([NH3+])(O)CC1CCC1 | N | 223.9 |